Conformers (computed, isolated molecules, atoms numbered as in the SMILES, hydrogens last, ±0.4 kJ/mol)

N#CCc1nccc(O)n1

| conformer | shape | ΔE (kJ/mol) |
| --- | --- | --- |
| 1 | C2-C3-C4-N5 -135°; C7-C8-O9-H15 179° | 0.00 |
| 2 | C2-C3-C4-N5 -86°; C7-C8-O9-H15 0° | 20.94 |

CC(=O)NCN(C)c1nnc2c(c1C(F)F)CC2

| conformer | shape | ΔE (kJ/mol) |
| --- | --- | --- |
| 1 | C1-C2-N4-C5 179°; C2-N4-C5-N6 100°; N4-C5-N6-C7 -62°; C5-N6-C8-N9 -17°; C12-C13-C14-F15 -85° | 0.00 |
| 2 | C1-C2-N4-C5 177°; C2-N4-C5-N6 -99°; N4-C5-N6-C7 -73°; C5-N6-C8-N9 -126°; C12-C13-C14-F15 -134° | 11.76 |
| 3 | C1-C2-N4-C5 -176°; C2-N4-C5-N6 98°; N4-C5-N6-C7 -61°; C5-N6-C8-N9 -111°; C12-C13-C14-F15 88° | 13.97 |
| 4 | C1-C2-N4-C5 171°; C2-N4-C5-N6 -97°; N4-C5-N6-C7 61°; C5-N6-C8-N9 104°; C12-C13-C14-F15 25° | 14.23 |
| 5 | C1-C2-N4-C5 -178°; C2-N4-C5-N6 70°; N4-C5-N6-C7 80°; C5-N6-C8-N9 -48°; C12-C13-C14-F15 10° | 19.38 |

CN(C)[C@H](N)C(=O)NCCO

| conformer | shape | ΔE (kJ/mol) |
| --- | --- | --- |
| 1 | C1-N2-C4-N5 -69°; N2-C4-N5-H19 -135°; N2-C4-C6-O7 144°; C4-C6-N8-C9 175°; C6-N8-C9-C10 -81°; hydrogen bond N5-H···O7 2.12 Å | 0.00 |
| 2 | C1-N2-C4-N5 -171°; N2-C4-N5-H19 172°; N2-C4-C6-O7 -149°; C4-C6-N8-C9 173°; C6-N8-C9-C10 78°; hydrogen bond O11-H···O7 1.89 Å | 5.55 |

CO[C@H]1CC[C@H](C(C)(C)C)[C@H]1/N=N/[C@@]1(B(O)O)CS1

| conformer | shape | ΔE (kJ/mol) |
| --- | --- | --- |
| 1 | C1-O2-C3-C4 79°; C5-C6-C7-C8 65°; C6-C11-N12-N13 -131°; N12-N13-C14-B15 13°; N13-C14-B15-O16 13°; hydrogen bond O16-H···N12 1.98 Å | 0.00 |
| 2 | C1-O2-C3-C4 170°; C5-C6-C7-C8 -61°; C6-C11-N12-N13 61°; N12-N13-C14-B15 -116°; N13-C14-B15-O16 -178°; hydrogen bond O17-H···O2 1.96 Å | 2.66 |
| 3 | C1-O2-C3-C4 71°; C5-C6-C7-C8 -66°; C6-C11-N12-N13 -121°; N12-N13-C14-B15 -17°; N13-C14-B15-O16 -54° | 31.05 |
| 4 | C1-O2-C3-C4 90°; C5-C6-C7-C8 64°; C6-C11-N12-N13 157°; N12-N13-C14-B15 -21°; N13-C14-B15-O16 129° | 38.44 |